Computed positions (Å) and forces (eV/Å, ±0.009), one bond to hydrogen stretched or pressed. Atoms in the order of the SMILES, hydrogens last

molecule	bond	relaxed length (Å)	length (Å)	force on H, away from its neighbour (eV/Å)	energy above the relaxed shape (eV)
O=C(O)CC(=O)/C=C\F	O3–H10	0.966	0.850	8.794	0.445
OB(O)/C=C/C=C\C=C\c1ccncc1	C7–H21	1.084	1.191	-2.727	0.163
C=C(/C=C\COC)CC#N	C5–H16	1.095	0.965	6.160	0.355
Cc1ccc(/C=C/C=N\CO)cc1	C1–H15	1.087	1.001	3.737	0.149
C=C[C@H](N/C=C\C(=C)C)[Si](C)(C)C	C8–H22	1.081	0.951	6.687	0.382
Nc1ccc(Cc2cccc(B(O)O)c2)cc1	C16–H30	1.083	1.300	-4.124	0.548
O=S(=O)(O)CB(O)O	O4–H9	0.964	1.060	-3.488	0.186

O=C(O)CC(=O)/C=C\F:

atom x y z Fx Fy Fz
O1 1.018 -1.346 -0.982 0.004 0.025 -0.077
C2 0.120 -0.648 -1.366 -0.205 0.068 0.200
O3 0.001 -0.233 -2.640 -6.562 3.290 4.407
C4 -1.024 -0.149 -0.524 0.039 0.007 0.042
C5 -0.829 -0.465 0.944 0.000 -0.001 -0.028
O6 -1.559 -1.259 1.499 -0.016 -0.012 0.017
C7 0.235 0.205 1.717 0.026 0.028 0.013
C8 1.091 1.133 1.299 -0.007 -0.021 0.040
F9 1.111 1.605 0.049 -0.003 0.008 -0.028
H10 0.658 -0.567 -3.063 6.736 -3.365 -4.547
H11 -1.935 -0.646 -0.853 -0.013 -0.010 -0.015
H12 -1.137 0.921 -0.690 0.008 -0.013 -0.005
H13 0.312 -0.100 2.750 -0.002 0.002 -0.010
H14 1.847 1.592 1.919 -0.005 -0.007 -0.008

OB(O)/C=C/C=C\C=C\c1ccncc1:

atom x y z Fx Fy Fz
O1 3.778 2.480 -1.421 -0.037 -0.004 0.012
B2 4.416 1.281 -1.590 0.012 -0.005 -0.010
O3 5.721 1.308 -1.974 0.009 0.024 -0.001
C4 3.754 -0.111 -1.375 -0.006 0.027 0.003
C5 2.499 -0.310 -0.927 -0.007 0.006 -0.001
C6 1.922 -1.623 -0.727 -0.046 -0.132 0.016
C7 0.678 -1.892 -0.270 -0.650 -2.377 0.234
C8 -0.325 -0.923 0.105 -0.068 -0.143 0.027
C9 -1.538 -1.288 0.563 0.033 0.027 -0.012
C10 -2.617 -0.389 0.963 -0.007 -0.020 -0.002
C11 -2.523 1.006 0.926 0.007 -0.009 -0.008
C12 -3.610 1.769 1.320 0.003 0.050 0.000
N13 -4.772 1.261 1.745 -0.025 -0.016 0.014
C14 -4.858 -0.069 1.782 0.030 -0.023 -0.010
C15 -3.827 -0.922 1.408 -0.019 0.040 0.006
H16 2.860 2.395 -1.167 0.023 0.005 -0.006
H17 6.042 2.206 -2.081 -0.009 -0.025 0.001
H18 4.349 -0.993 -1.591 0.014 -0.019 -0.003
H19 1.872 0.545 -0.691 -0.009 0.013 0.005
H20 2.566 -2.459 -0.970 0.016 -0.001 -0.004
H21 0.361 -3.035 -0.159 0.719 2.618 -0.256
H22 -0.085 0.128 0.012 0.022 -0.010 -0.008
H23 -1.754 -2.348 0.648 -0.007 -0.008 0.000
H24 -1.622 1.500 0.596 0.009 0.009 -0.003
H25 -3.549 2.850 1.293 0.002 -0.014 0.000
H26 -5.799 -0.476 2.128 -0.009 0.004 0.003
H27 -3.965 -1.993 1.462 -0.001 -0.014 0.000

C=C(/C=C\COC)CC#N:

atom x y z Fx Fy Fz
C1 -1.605 -0.699 0.769 -0.009 -0.008 -0.015
C2 -0.553 -1.448 0.426 -0.032 -0.005 -0.002
C3 0.841 -1.082 0.712 0.020 -0.016 -0.011
C4 1.381 0.138 0.618 0.132 0.018 0.077
C5 0.697 1.389 0.180 4.449 1.152 3.553
O6 1.646 2.176 -0.506 0.172 0.088 -0.041
C7 1.089 3.399 -0.929 -0.030 -0.046 -0.004
C8 -0.696 -2.782 -0.276 -0.001 -0.007 0.018
C9 -2.080 -3.170 -0.528 -0.027 -0.009 -0.006
N10 -3.182 -3.460 -0.724 0.021 0.005 0.005
H11 -1.470 0.221 1.318 0.000 0.016 0.010
H12 -2.616 -1.004 0.537 0.017 0.007 0.000
H13 1.494 -1.900 0.999 -0.002 0.006 -0.004
H14 2.430 0.263 0.857 -0.011 -0.013 0.012
H15 0.317 1.946 1.049 0.093 0.016 0.084
H16 -0.058 1.192 -0.387 -4.798 -1.253 -3.655
H17 1.868 3.948 -1.447 0.007 0.004 -0.009
H18 0.738 3.988 -0.076 -0.003 0.003 0.009
H19 0.249 3.235 -1.611 -0.004 0.025 -0.005
H20 -0.166 -2.758 -1.229 0.011 0.005 -0.012
H21 -0.222 -3.563 0.323 -0.005 0.011 -0.005

Cc1ccc(/C=C/C=N\CO)cc1:

atom x y z Fx Fy Fz
C1 4.071 2.568 -0.170 -2.298 2.387 1.215
C2 2.718 1.948 0.027 -0.077 0.025 0.019
C3 2.400 0.713 -0.543 0.035 0.041 0.008
C4 1.147 0.145 -0.376 -0.005 -0.032 0.001
C5 0.162 0.797 0.374 -0.029 0.001 0.010
C6 -1.171 0.243 0.595 0.022 0.008 0.007
C7 -1.660 -0.916 0.120 -0.002 -0.024 -0.007
C8 -3.015 -1.336 0.449 0.019 -0.005 -0.009
N9 -3.608 -2.408 0.087 -0.001 -0.014 -0.006
C10 -2.909 -3.355 -0.751 -0.010 0.004 0.006
O11 -3.715 -4.493 -0.930 -0.016 -0.009 0.010
C12 0.482 2.032 0.946 -0.014 0.000 0.003
C13 1.737 2.597 0.774 0.018 0.015 0.004
H14 4.022 3.386 -0.889 -0.052 0.046 0.025
H15 4.731 1.897 -0.511 2.448 -2.520 -1.274
H16 4.451 2.977 0.765 -0.045 0.046 0.008
H17 3.149 0.188 -1.122 -0.003 -0.008 -0.007
H18 0.939 -0.816 -0.825 0.002 0.014 -0.001
H19 -1.826 0.845 1.218 -0.002 0.002 -0.002
H20 -1.058 -1.558 -0.509 -0.002 0.007 0.005
H21 -3.583 -0.655 1.079 -0.014 0.019 0.010
H22 -2.693 -2.906 -1.726 0.006 0.008 0.000
H23 -1.968 -3.670 -0.290 -0.002 0.000 -0.003
H24 -4.559 -4.271 -0.528 0.017 0.003 -0.013
H25 -0.266 2.550 1.534 0.008 -0.003 -0.008
H26 1.960 3.554 1.229 -0.004 -0.008 -0.001

C=C[C@H](N/C=C\C(=C)C)[Si](C)(C)C:

atom x y z Fx Fy Fz
C1 -1.553 -2.012 -0.498 -0.026 0.029 0.042
C2 -1.949 -1.050 0.338 0.026 -0.036 -0.046
C3 -1.256 0.267 0.535 0.020 -0.018 -0.007
N4 -0.222 0.569 -0.447 -0.013 0.011 -0.002
C5 -0.600 0.828 -1.750 -0.007 0.006 0.009
C6 0.146 0.664 -2.861 -0.014 -0.003 -0.049
C7 1.491 0.098 -2.934 -0.103 0.070 0.060
C8 2.416 0.211 -1.965 -5.825 2.752 0.716
C9 1.805 -0.643 -4.205 -0.008 -0.017 0.028
Si10 -0.470 0.408 2.263 0.005 0.007 0.000
C11 -0.029 2.194 2.563 -0.015 0.010 0.005
C12 1.063 -0.661 2.278 -0.003 -0.009 -0.002
C13 -1.686 -0.193 3.546 -0.007 -0.003 0.007
H14 -2.093 -2.945 -0.563 0.004 0.003 -0.001
H15 -0.695 -1.883 -1.144 0.010 0.001 -0.009
H16 -2.824 -1.217 0.958 -0.012 0.000 0.011
H17 -2.003 1.067 0.480 -0.009 0.012 -0.001
H18 0.602 -0.013 -0.378 0.004 -0.004 0.008
H19 -1.608 1.212 -1.842 0.003 0.005 0.000
H20 -0.330 0.917 -3.800 -0.005 -0.007 0.007
H21 2.253 0.816 -1.083 -0.082 0.010 -0.042
H22 3.273 -0.190 -2.065 6.017 -2.828 -0.713
H23 1.121 -1.483 -4.341 0.012 0.007 0.004
H24 2.826 -1.018 -4.205 0.009 -0.008 -0.007
H25 1.678 0.014 -5.065 0.003 0.014 -0.016
H26 0.621 2.567 1.771 -0.003 -0.002 0.001
H27 0.489 2.317 3.515 0.002 -0.001 -0.001
H28 -0.923 2.821 2.587 0.012 -0.011 -0.001
H29 1.836 -0.272 1.613 -0.007 -0.005 0.001
H30 1.489 -0.701 3.282 0.004 0.000 0.001
H31 0.831 -1.682 1.972 0.005 0.014 0.002
H32 -1.906 -1.254 3.420 -0.003 0.002 -0.004
H33 -1.281 -0.055 4.550 -0.001 0.004 -0.001
H34 -2.627 0.356 3.491 0.006 -0.004 0.000

Nc1ccc(Cc2cccc(B(O)O)c2)cc1:

atom x y z Fx Fy Fz
N1 -1.554 -1.219 -4.909 0.024 0.003 -0.024
C2 -0.988 -1.269 -3.630 -0.034 0.028 0.065
C3 -1.696 -0.794 -2.522 0.003 0.004 -0.014
C4 -1.160 -0.895 -1.249 -0.015 -0.011 -0.090
C5 0.089 -1.479 -1.032 0.274 -0.107 0.135
C6 0.660 -1.576 0.362 -0.024 -0.003 0.041
C7 0.842 -0.226 1.011 -0.009 -0.018 -0.020
C8 1.759 0.685 0.482 0.024 0.018 -0.001
C9 1.923 1.937 1.057 -0.004 -0.008 -0.012
C10 1.161 2.296 2.165 0.003 0.029 0.019
C11 0.231 1.412 2.715 0.000 0.014 0.001
B12 -0.651 1.786 3.951 0.007 -0.002 0.001
O13 -1.505 0.849 4.447 -0.013 0.003 0.008
O14 -0.624 3.006 4.569 0.027 0.029 -0.012
C15 0.093 0.150 2.119 -0.007 0.006 0.010
C16 0.786 -1.949 -2.139 3.276 -1.549 0.448
C17 0.262 -1.849 -3.423 0.198 -0.110 -0.040
H18 -2.222 -0.476 -5.031 0.011 -0.013 0.012
H19 -0.877 -1.218 -5.654 -0.010 -0.003 0.007
H20 -2.670 -0.345 -2.666 -0.002 0.000 0.003
H21 -1.720 -0.508 -0.407 0.014 -0.002 0.019
H22 1.621 -2.092 0.315 -0.012 0.001 -0.020
H23 0.005 -2.184 0.990 0.005 0.013 -0.006
H24 2.340 0.410 -0.390 -0.005 -0.002 -0.003
H25 2.639 2.633 0.642 0.002 -0.003 0.001
H26 1.309 3.281 2.594 -0.005 -0.019 -0.009
H27 -1.999 1.187 5.197 0.007 -0.009 -0.008
H28 -0.011 3.624 4.171 -0.026 -0.026 0.016
H29 -0.621 -0.547 2.539 -0.006 -0.012 0.002
H30 1.953 -2.498 -1.974 -3.701 1.745 -0.516
H31 0.821 -2.228 -4.268 -0.001 0.003 -0.008

O=S(=O)(O)CB(O)O:

atom x y z Fx Fy Fz
O1 -0.538 -1.926 0.307 -0.046 -0.031 0.036
S2 0.431 -1.214 -0.462 0.122 -0.022 -0.173
O3 1.813 -1.273 -0.124 0.061 0.018 0.071
O4 0.285 -1.736 -1.954 3.043 -0.413 -1.342
C5 -0.096 0.451 -0.565 0.006 0.040 0.008
B6 -0.370 1.087 0.876 0.003 0.009 -0.043
O7 -0.843 0.383 1.925 -0.008 -0.003 0.020
O8 -0.149 2.421 0.981 -0.004 0.005 0.032
H9 1.262 -1.855 -2.348 -3.169 0.427 1.397
H10 0.651 1.012 -1.123 -0.020 -0.018 0.016
H11 -1.029 0.443 -1.131 0.005 -0.002 0.001
H12 -0.953 -0.556 1.728 0.000 -0.006 -0.002
H13 -0.373 2.750 1.855 0.007 -0.004 -0.021